Enthalpies of homolysis of CC(=S)OCCO (computed, isolated molecules, 298.15 K, from a machine-learned potential, ±0.4 kcal/mol)

bond	radicals formed	enthalpy of homolysis (kcal/mol)
O-H	CC(=S)OCC[O] + hydrogen atom ([H])	106.8
C-H	CC(=S)O[CH]CO + hydrogen atom ([H])	99.2
C-O	[CH2]COC(C)=S + hydroxyl radical ([OH])	95.2
C-O	C[C]=S + [O]CCO	95.1
C-H	CC(=S)OC[CH]O + hydrogen atom ([H])	92.2
C-H	[CH2]C(=S)OCCO + hydrogen atom ([H])	91.4
C-C	methyl radical ([CH3]) + OCCO[C]=S	90.3
C-C	[CH2]OC(C)=S + [CH2]O	87.1
C-O	CC([O])=S + [CH2]CO	65.3